Reaction thermochemistry, calculated (gas phase, 298.15 K, from a machine-learned potential, ±3 kJ/mol)

reaction	heat of reaction (kJ/mol)	ΔG (kJ/mol)
COC(=O)c1cc(C(=O)OC)[nH]n1 + nitric acid, O[N+](=O)[O-] -> COC(=O)c1n[nH]c(C(=O)OC)c1[N+](=O)[O-] + water, O	-75	-71
COC(=O)c1cc(C(=O)OC)[nH]n1 + methane, C -> COC(=O)c1cc(C)n[nH]1 + methyl formate, COC=O	26	15
COC(=O)c1cc(C(C)(C)C)[nH]n1 + chlorine, ClCl -> COC(=O)c1n[nH]c(C(C)(C)C)c1Cl + hydrogen chloride, Cl	-100	-97
COC(=O)c1cc(C(C)(C)C)[nH]n1 + methane, C -> ethane, CC + COC(=O)c1cc(C(C)C)[nH]n1	21	15